Conformers of F[C@@]12CCOC[C@H]3CSCC[C@]31CSCC2, calculated (isolated molecules, atoms numbered as in the SMILES, hydrogens last, ±0.1 kcal/mol)

conformer	shape	energy above the lowest (kcal/mol)
1	F1 on C2 axial; C3 on C2 equatorial; C11 on C12 equatorial; C7 on C12 axial; C6 on C7 axial; C13 on C12 axial; C2 on C12 equatorial	0.00
2	F1 on C2 equatorial; C3 on C2 axial; C11 on C12 axial; C7 on C12 equatorial; C6 on C7 axial; C13 on C12 axial; C2 on C12 equatorial	3.31
3	differs in other angles	8.11